## Bonds broken and formed, calculated (gas phase, 298.15 K, bond dissociation enthalpies in kcal/mol, ±0.5 kcal/mol)

CN(C)c1ncsn1 + chloromethane (CCl) → methane (C) + CN(CCl)c1ncsn1: ΔH -8.3 kcal/mol
  broken: H-C in CN(C)c1ncsn1 92.2, C-Cl in chloromethane (CCl) 83.6
  formed: H-C in methane (C) 104.7, C-Cl in CN(CCl)c1ncsn1 79.4

CN(C)c1nnc(N)s1 + chlorine (ClCl) → CN(C)c1nnc(Cl)s1 + NCl: ΔH 8.4 kcal/mol
  broken: C-N in CN(C)c1nnc(N)s1 105.5, Cl-Cl in chlorine (ClCl) 57.8
  formed: C-Cl in CN(C)c1nnc(Cl)s1 93.6, N-Cl in NCl 61.3

CN(C)c1nnc[nH]1 + methane (C) → Cc1nnc[nH]1 + dimethylamine (CNC): ΔH 2.6 kcal/mol
  broken: C-N in CN(C)c1nnc[nH]1 104.1, C-H in methane (C) 104.7
  formed: C-C in Cc1nnc[nH]1 112.4, N-H in dimethylamine (CNC) 93.8